Bond lengths and angles (computed, gas phase, atoms numbered as in the SMILES, hydrogens last)

**CP(C)/C=C/C=C/Cl**

bond	length (Å)
C1-P2	1.839
P2-C3	1.840
P2-C4	1.812
C4=C5	1.343
C5-C6	1.451
C6=C7	1.336
C7-Cl8	1.720

angle	value (degrees)
C1-P2-C3	98.4
C1-P2-C4	99.0
C3-P2-C4	98.9
P2-C4-C5	122.2
C4-C5-C6	123.7
C5-C6-C7	121.8
C6-C7-Cl8	122.7

**CP(C)/C=C\C=C/Cl**

bond	length (Å)
C1-P2	1.839
P2-C3	1.838
P2-C4	1.818
C4=C5	1.346
C5-C6	1.450
C6=C7	1.337
C7-Cl8	1.726

angle	value (degrees)
C1-P2-C3	98.6
C1-P2-C4	98.2
C3-P2-C4	98.3
P2-C4-C5	125.3
C4-C5-C6	124.7
C5-C6-C7	125.4
C6-C7-Cl8	123.9

**Cc1nccn1[C@H](F)C(N)=O**

bond	length (Å)
C1-C2	1.487
C2:N3	1.306
N3:C4	1.383
C4:C5	1.358
C5:N6	1.386
N6-C7	1.413
C7-F8	1.394
C7-C9	1.531
C9-N10	1.349
C9=O11	1.211
N6:C2	1.376

angle	value (degrees)
C1-C2-N3	125.7
C1-C2-N6	123.1
N3-C2-N6	111.2
C2-N3-C4	105.8
N3-C4-C5	110.7
C4-C5-N6	105.3
C5-N6-C7	126.7
C5-N6-C2	106.9
C7-N6-C2	126.1
N6-C7-F8	110.2
N6-C7-C9	111.4
F8-C7-C9	109.9
C7-C9-N10	115.0
C7-C9-O11	119.6